# Conformers (calculated, gas phase, atoms numbered as in the SMILES, hydrogens last, ±0.1 kcal/mol)

## O=S(=O)(O)OCF

| conformer | shape | ΔE (kcal/mol) |
| --- | --- | --- |
| 1 | O1-S2-O4-H8 177°; O1-S2-O5-C6 -164°; S2-O5-C6-F7 -68° | 0.00 |
| 2 | O1-S2-O4-H8 -27°; O1-S2-O5-C6 -164°; S2-O5-C6-F7 92° | 1.84 |
| 3 | O1-S2-O4-H8 16°; O1-S2-O5-C6 108°; S2-O5-C6-F7 -77° | 2.19 |

## O=C(N[C@@H]1CCc2ccccc2N1)N(O)c1cnon1

| conformer | shape | ΔE (kcal/mol) |
| --- | --- | --- |
| 1 | O1-C2-N3-C4 7°; C2-N3-C4-C5 -180°; O1-C2-N14-O15 -8°; C2-N14-O15-H32 5°; C2-N14-C16-C17 155°; hydrogen bond N3-H···N20 1.99 Å; hydrogen bond O15-H···O1 1.86 Å | 0.00 |
| 2 | O1-C2-N3-C4 7°; C2-N3-C4-C5 -177°; O1-C2-N14-O15 6°; C2-N14-O15-H32 -4°; C2-N14-C16-C17 -171°; hydrogen bond N3-H···N20 2.00 Å; hydrogen bond O15-H···O1 1.88 Å | 0.33 |
| 3 | O1-C2-N3-C4 4°; C2-N3-C4-C5 -175°; O1-C2-N14-O15 -172°; C2-N14-O15-H32 117°; C2-N14-C16-C17 33° | 1.84 |
| 4 | O1-C2-N3-C4 -4°; C2-N3-C4-C5 -89°; O1-C2-N14-O15 9°; C2-N14-O15-H32 -6°; C2-N14-C16-C17 -154°; hydrogen bond N3-H···N20 2.02 Å; hydrogen bond O15-H···O1 1.85 Å | 2.62 |
| 5 | O1-C2-N3-C4 -5°; C2-N3-C4-C5 -88°; O1-C2-N14-O15 -10°; C2-N14-O15-H32 6°; C2-N14-C16-C17 153°; hydrogen bond N3-H···N20 2.04 Å; hydrogen bond O15-H···O1 1.85 Å | 2.77 |